Calculated bond lengths and angles (gas phase, atoms numbered as in the SMILES, hydrogens last)

COc1ccc([C@](N)(O)CC(F)(F)F)cc1:

bond: length (Å)
C1-O2: 1.414
O2-C3: 1.359
C3:C4: 1.390
C4:C5: 1.395
C5:C6: 1.387
C6-C7: 1.519
C7-N8: 1.443
C7-O9: 1.424
C7-C10: 1.541
C10-C11: 1.507
C11-F12: 1.340
C11-F13: 1.350
C11-F14: 1.335
C6:C15: 1.399
C15:C16: 1.383
C16:C3: 1.396
C1-H17: 1.085
C1-H18: 1.091
C1-H19: 1.091
C4-H20: 1.079
C5-H21: 1.079
N8-H22: 1.012
N8-H23: 1.011
O9-H24: 0.960
C10-H25: 1.088
C10-H26: 1.088
C15-H27: 1.081
C16-H28: 1.080

angle: value (degrees)
C1-O2-C3: 116.8
O2-C3-C4: 124.5
O2-C3-C16: 115.8
C4-C3-C16: 119.7
C3-C4-C5: 119.7
C4-C5-C6: 121.1
C5-C6-C7: 121.4
C5-C6-C15: 118.7
C7-C6-C15: 119.9
C6-C7-N8: 108.8
C6-C7-O9: 106.1
C6-C7-C10: 107.5
N8-C7-O9: 113.9
N8-C7-C10: 110.0

C#Cc1ccc(C(F)F)o1:

bond: length (Å)
C1#C2: 1.206
C2-C3: 1.413
C3:C4: 1.363
C4:C5: 1.425
C5:C6: 1.357
C6-C7: 1.481
C7-F8: 1.357
C7-F9: 1.357
C6:O10: 1.353
O10:C3: 1.365
C1-H11: 1.062
C4-H12: 1.075
C5-H13: 1.076
C7-H14: 1.089

angle: value (degrees)
C1-C2-C3: 179.4
C2-C3-C4: 132.2
C2-C3-O10: 117.4
C4-C3-O10: 110.4
C3-C4-C5: 106.1
C4-C5-C6: 105.9
C5-C6-C7: 131.1
C5-C6-O10: 111.2
C7-C6-O10: 117.7
C6-C7-F8: 111.1
C6-C7-F9: 111.1
F8-C7-F9: 106.7
C6-O10-C3: 106.4

O=[N+]([O-])c1cc(Cl)ccn1:

bond: length (Å)
O1=N2: 1.225
N2-O3: 1.212
N2-C4: 1.491
C4:C5: 1.385
C5:C6: 1.387
C6-Cl7: 1.719
C6:C8: 1.388
C8:C9: 1.389
C9:N10: 1.334
N10:C4: 1.313
C5-H11: 1.077
C8-H12: 1.079
C9-H13: 1.081

angle: value (degrees)
O1-N2-O3: 125.9
O1-N2-C4: 116.1
O3-N2-C4: 118.0
N2-C4-C5: 117.8
N2-C4-N10: 115.5
C5-C4-N10: 126.8
C4-C5-C6: 115.6
C5-C6-Cl7: 119.9
C5-C6-C8: 120.0
Cl7-C6-C8: 120.2
C6-C8-C9: 117.9
C8-C9-N10: 123.5
C9-N10-C4: 116.2

OCC[C@H]1CCC=C1B(O)O:

bond: length (Å)
O1-C2: 1.435
C2-C3: 1.511
C3-C4: 1.534
C4-C5: 1.541
C5-C6: 1.537
C6-C7: 1.504
C7=C8: 1.343
C8-B9: 1.561
B9-O10: 1.367
B9-O11: 1.362
C8-C4: 1.524
O1-H12: 0.959
C2-H13: 1.093
C2-H14: 1.091
C3-H15: 1.094
C3-H16: 1.092
C4-H17: 1.091
C5-H18: 1.090
C5-H19: 1.090
C6-H20: 1.090
C6-H21: 1.094
C7-H22: 1.082
O10-H23: 0.959
O11-H24: 0.968

angle: value (degrees)
O1-C2-C3: 108.3
C2-C3-C4: 115.0
C3-C4-C5: 110.2
C3-C4-C8: 113.1
C5-C4-C8: 102.6
C4-C5-C6: 104.9
C5-C6-C7: 102.1
C6-C7-C8: 112.9
C7-C8-B9: 123.5
C7-C8-C4: 109.6
B9-C8-C4: 126.9
C8-B9-O10: 118.1
C8-B9-O11: 123.9
O10-B9-O11: 118.0

NCCC(CO)CO:

bond: length (Å)
N1-C2: 1.469
C2-C3: 1.525
C3-C4: 1.536
C4-C5: 1.531
C5-O6: 1.415
C4-C7: 1.527
C7-O8: 1.416
N1-H9: 1.012
N1-H10: 1.013
C2-H11: 1.089
C2-H12: 1.094
C3-H13: 1.095
C3-H14: 1.093
C4-H15: 1.095
C5-H16: 1.096
C5-H17: 1.088
O6-H18: 0.974
C7-H19: 1.090
C7-H20: 1.092
O8-H21: 0.962

angle: value (degrees)
N1-C2-C3: 112.0
C2-C3-C4: 118.4
C3-C4-C5: 115.2
C3-C4-C7: 111.7
C5-C4-C7: 110.3
C4-C5-O6: 113.6
C4-C7-O8: 112.5

COC(=O)Cc1ccc(OC)cc1:

bond: length (Å)
C1-O2: 1.432
O2-C3: 1.343
C3=O4: 1.204
C3-C5: 1.508
C5-C6: 1.510
C6:C7: 1.389
C7:C8: 1.394
C8:C9: 1.392
C9-O10: 1.360
O10-C11: 1.414
C9:C12: 1.395
C12:C13: 1.384
C13:C6: 1.396
C1-H14: 1.084
C1-H15: 1.087
C1-H16: 1.087
C5-H17: 1.088
C5-H18: 1.088
C7-H19: 1.082
C8-H20: 1.079
C11-H21: 1.091
C11-H22: 1.091
C11-H23: 1.085
C12-H24: 1.080
C13-H25: 1.082

angle: value (degrees)
C1-O2-C3: 114.4
O2-C3-O4: 123.6
O2-C3-C5: 111.3
O4-C3-C5: 125.1
C3-C5-C6: 109.9
C5-C6-C7: 120.5
C5-C6-C13: 121.0
C7-C6-C13: 118.4
C6-C7-C8: 121.4
C7-C8-C9: 119.5
C8-C9-O10: 124.4
C8-C9-C12: 119.8
O10-C9-C12: 115.8
C9-O10-C11: 116.8